Calculated positions (nm), relaxed molecules. Atoms in the order of the SMILES, hydrogens last

25
C11H11NO2
C 0.0621 0.3528 -0.2310
C 0.0642 0.2279 -0.1825
C 0.0580 0.2009 -0.0401
C 0.0589 0.0788 0.0171
O 0.0510 0.0539 0.1504
C 0.0423 0.1662 0.2362
C 0.0684 -0.0494 -0.0597
O 0.1393 -0.0593 -0.1577
C -0.0131 -0.1661 -0.0134
C -0.1325 -0.1519 0.0565
C -0.2050 -0.2662 0.0879
N -0.1657 -0.3899 0.0569
C -0.0506 -0.4021 -0.0098
C 0.0281 -0.2944 -0.0480
H 0.0567 0.4386 -0.1653
H 0.0659 0.3714 -0.3373
H 0.0714 0.1440 -0.2500
H 0.0495 0.2878 0.0239
H -0.0478 0.2242 0.2155
H 0.1299 0.2304 0.2254
H 0.0381 0.1264 0.3370
H -0.1693 -0.0545 0.0852
H -0.2989 -0.2580 0.1411
H -0.0204 -0.5031 -0.0342
H 0.1197 -0.3086 -0.1037

SMILES: C=C/C=C(/OC)C(=O)c1ccncc1

21
C7H11O2P
C 0.0276 0.1679 0.1403
P -0.1278 0.1112 0.0694
C -0.1253 0.1683 -0.1011
O -0.2477 0.1520 0.1451
C -0.1117 -0.0705 0.0612
C 0.0105 -0.1230 -0.0038
C 0.1267 -0.1741 0.0444
C 0.2083 -0.2043 -0.0694
C 0.1355 -0.1692 -0.1779
O 0.0145 -0.1190 -0.1401
H 0.1130 0.1345 0.0817
H 0.0360 0.1296 0.2418
H 0.0259 0.2767 0.1442
H -0.2131 0.1296 -0.1525
H -0.0356 0.1355 -0.1534
H -0.1304 0.2771 -0.1005
H -0.2017 -0.1074 0.0116
H -0.1156 -0.1046 0.1646
H 0.1507 -0.1891 0.1482
H 0.3070 -0.2471 -0.0700
H 0.1534 -0.1737 -0.2837

SMILES: CP(C)(=O)Cc1ccco1

24
C10H10F2OS
O 0.0888 -0.1795 -0.1113
C -0.0164 -0.1600 -0.0558
C -0.0333 -0.1639 0.0947
C 0.0090 -0.0315 0.1534
C -0.0853 0.0571 0.2048
C -0.0470 0.1806 0.2559
C 0.0871 0.2138 0.2540
F 0.1252 0.3328 0.3031
C 0.1836 0.1286 0.2032
C 0.1436 0.0056 0.1529
S -0.1657 -0.1177 -0.1418
C -0.1004 -0.1069 -0.3093
C -0.0312 0.0258 -0.3309
F 0.0156 0.0309 -0.4613
H -0.1370 -0.1851 0.1203
H 0.0297 -0.2447 0.1317
H -0.1900 0.0297 0.2050
H -0.1190 0.2501 0.2965
H 0.2873 0.1588 0.2038
H 0.2173 -0.0621 0.1119
H -0.0307 -0.1891 -0.3240
H -0.1850 -0.1180 -0.3767
H -0.1002 0.1089 -0.3167
H 0.0538 0.0363 -0.2638

SMILES: O=C(Cc1ccc(F)cc1)SCCF

14
C3H7BrN2O
N -0.1761 0.0727 -0.0609
C -0.1437 -0.0653 -0.0259
C 0.0025 -0.0828 0.0116
O 0.0564 -0.1915 0.0114
N 0.0649 0.0326 0.0495
C 0.2036 0.0358 0.0728
Br 0.3067 0.0829 -0.0897
H -0.2745 0.0907 -0.0478
H -0.1556 0.0907 -0.1582
H -0.1647 -0.1386 -0.1039
H -0.2017 -0.0940 0.0618
H 0.0129 0.1176 0.0337
H 0.2387 -0.0625 0.1008
H 0.2308 0.1118 0.1448

SMILES: NCC(=O)NCBr

26
C12H13Cl
C -0.2423 0.0619 0.3455
C -0.1413 0.1247 0.3257
C -0.0171 0.1969 0.2983
C 0.0803 0.1137 0.2148
C 0.0259 0.0737 0.0789
Cl -0.0031 0.2214 -0.0198
C 0.1203 -0.0196 0.0043
C 0.0625 -0.0737 -0.1235
C 0.0981 -0.0205 -0.2472
C 0.0415 -0.0694 -0.3644
C -0.0517 -0.1725 -0.3592
C -0.0877 -0.2265 -0.2362
C -0.0308 -0.1773 -0.1194
H -0.3320 0.0082 0.3638
H -0.0404 0.2897 0.2461
H 0.0301 0.2239 0.3928
H 0.1041 0.0218 0.2688
H 0.1730 0.1694 0.2012
H -0.0722 0.0275 0.0897
H 0.1430 -0.1025 0.0717
H 0.2138 0.0332 -0.0154
H 0.1700 0.0602 -0.2515
H 0.0702 -0.0270 -0.4597
H -0.0957 -0.2104 -0.4502
H -0.1597 -0.3070 -0.2314
H -0.0589 -0.2200 -0.0239

SMILES: C#CCC[C@@H](Cl)Cc1ccccc1

15
C6H7NS
C -0.0746 -0.2840 -0.0432
N -0.1708 -0.2155 0.0110
C -0.1383 -0.0820 0.0119
C -0.0172 -0.0482 -0.0413
C 0.0451 0.0850 -0.0540
C 0.1498 0.1280 0.0455
C 0.0134 0.1906 0.0482
S 0.0610 -0.1919 -0.0955
H -0.0770 -0.3911 -0.0557
H -0.2082 -0.0109 0.0531
H 0.0595 0.1198 -0.1555
H 0.2323 0.1872 0.0090
H 0.1740 0.0580 0.1240
H 0.0031 0.2921 0.0134
H -0.0522 0.1630 0.1293

SMILES: c1ncc(C2CC2)s1